## Reaction energies (calculated, gas phase, 298.15 K, from a machine-learned potential, ±2 kJ/mol)

| reaction | heat of reaction (kJ/mol) |
| --- | --- |
| O=CC=COCCO + [H][H] ⇌ O=CCCOCCO | -87.0 |
| O=CC=COCCO + C ⇌ CCOC=CC=O + CO | 22.2 |
| O=CC=COCCO + Br ⇌ O=CC(Br)COCCO | -25.8 |
| O=CC=COCCO + [H][H] ⇌ OCC=COCCO | -50.6 |